## Isomers (calculated, gas phase, 298.15 K)

### C8H15NO (±0.009 eV)

| isomer | ΔH relative to the lowest isomer listed (eV) |
| --- | --- |
| C=CC/C=C\[C@H](O)N(C)C | 0.057 |
| C=CC/C=C/[C@H](O)N(C)C | 0.000 |

### C8H6ClN3 (±0.02 eV)

| isomer | ΔH relative to the lowest isomer listed (eV) |
| --- | --- |
| [N-]=[N+]=N/C=C\c1ccc(Cl)cc1 | 2.507 |
| Clc1cc(-c2ccncc2)[nH]n1 | 1.014 |
| Clc1ccc(-n2ccnn2)cc1 | 1.479 |
| Clc1ccc(-c2cnn[nH]2)cc1 | 1.247 |
| Nc1nccc2cnc(Cl)cc12 | 0.000 |